Geometry (calculated, gas phase, Å, at the energy minimum)

C#C[C@H]1CC[C@H](SC)[C@H](P(C)C)[C@@H](Oc2n[nH]cc2/C=N/O)C1, C16H24N3O2PS:

Rotational constants (GHz): 0.260, 0.163, 0.132

47
C#C[C@H]1CC[C@H](SC)[C@H](P(C)C)[C@@H](Oc2n[nH]cc2/C=N/O)C1
C 0.2050 -2.3419 4.8589
C -0.0456 -1.5172 4.0154
C -0.3075 -0.5130 2.9821
C 0.4524 0.7852 3.3050
C 0.0249 1.9795 2.4458
C 0.7922 2.1469 1.1285
S 0.0608 3.4793 0.1232
C -1.4305 2.7318 -0.5554
C 1.0611 0.8251 0.3846
P 1.6864 1.1073 -1.3564
C 3.1336 2.1691 -0.9483
C 2.6337 -0.4586 -1.5744
C -0.1495 -0.1180 0.4676
O -0.2715 -0.8273 -0.7799
C -1.5115 -1.2143 -1.1129
N -2.5599 -1.0949 -0.3138
N -3.5785 -1.5949 -1.0559
C -3.1956 -2.0184 -2.2727
C -1.8365 -1.7892 -2.3650
C -0.9240 -2.0314 -3.4622
N -1.3338 -2.6031 -4.5293
O -0.2815 -2.7190 -5.4491
C -0.0185 -1.1221 1.6031
H 0.4161 -3.0690 5.6027
H -1.3755 -0.2736 3.0143
H 0.2531 1.0196 4.3509
H 1.5291 0.6121 3.2301
H -1.0475 1.9082 2.2466
H 0.1583 2.9026 3.0095
H 1.7674 2.5775 1.3679
H -1.9209 3.5262 -1.1142
H -2.1092 2.3865 0.2221
H -1.1845 1.9216 -1.2396
H 1.8914 0.3410 0.9115
H 3.7022 1.7833 -0.0986
H 3.7885 2.1848 -1.8199
H 2.8171 3.1899 -0.7469
H 3.3073 -0.6452 -0.7349
H 3.2289 -0.3755 -2.4841
H 1.9567 -1.3020 -1.6806
H -1.0671 0.4523 0.5955
H -4.4970 -1.6203 -0.6572
H -3.8866 -2.4362 -2.9823
H 0.1100 -1.7119 -3.3647
H -0.7038 -3.1506 -6.1945
H -0.7267 -1.9337 1.4389
H 0.9870 -1.5483 1.5887

C#C[C@H]1CC[C@@H](SC)[C@H](P(C)C)[C@H](Oc2n[nH]cc2/C=N/O)C1, C16H24N3O2PS:

Rotational constants (GHz): 0.265, 0.141, 0.130

47
C#C[C@H]1CC[C@@H](SC)[C@H](P(C)C)[C@H](Oc2n[nH]cc2/C=N/O)C1
C -0.2297 -3.5437 -3.7231
C 0.1709 -2.6408 -3.0308
C 0.6353 -1.5327 -2.1938
C 0.6364 -0.2163 -2.9931
C 1.6589 0.7941 -2.4768
C 1.3038 1.5351 -1.1886
S -0.0645 2.7244 -1.4332
C 0.8246 4.0077 -2.3298
C 0.9598 0.6498 0.0194
P 2.4138 -0.3989 0.5494
C 1.8842 -0.8171 2.2577
C 3.5948 0.9479 0.9658
C -0.3266 -0.1487 -0.2144
O -0.9086 -0.3513 1.0909
C -2.2410 -0.4954 1.1367
N -3.0255 -0.4810 0.0728
N -4.2665 -0.6389 0.5947
C -4.2734 -0.7537 1.9336
C -2.9579 -0.6662 2.3464
C -2.3912 -0.7165 3.6765
N -3.1431 -0.8532 4.7009
O -2.3654 -0.8745 5.8698
C -0.1931 -1.5069 -0.8928
H -0.5765 -4.3419 -4.3304
H 1.6744 -1.7405 -1.9269
H -0.3638 0.2218 -3.0182
H 0.8952 -0.4559 -4.0242
H 2.6129 0.2780 -2.3249
H 1.8377 1.5404 -3.2528
H 2.1577 2.1555 -0.9094
H 1.1610 3.6597 -3.3038
H 1.6730 4.3652 -1.7488
H 0.1254 4.8276 -2.4753
H 0.7415 1.3293 0.8494
H 2.7347 -1.2532 2.7818
H 1.5379 0.0625 2.8028
H 1.0811 -1.5500 2.2325
H 3.1150 1.7528 1.5267
H 4.3906 0.5220 1.5766
H 4.0533 1.3576 0.0674
H -1.0235 0.4684 -0.7845
H -5.0491 -0.6674 -0.0292
H -5.1797 -0.8841 2.4969
H -1.3132 -0.6342 3.7868
H -3.0278 -0.9727 6.5566
H -1.2030 -1.8552 -1.1043
H 0.2493 -2.2088 -0.1829

C#C[C@H]1CC[C@@H](SC)[C@H](P(C)C)[C@H](Oc2n[nH]cc2/C=N\O)C1, C16H24N3O2PS:

Rotational constants (GHz): 0.264, 0.159, 0.133

47
C#C[C@H]1CC[C@@H](SC)[C@H](P(C)C)[C@H](Oc2n[nH]cc2/C=N\O)C1
C -0.0289 5.1214 -0.3491
C 0.1823 3.9483 -0.1649
C 0.3940 2.5154 0.0597
C -0.2802 2.0668 1.3688
C -1.7366 1.6356 1.2092
C -1.8983 0.1531 0.8629
S -3.6242 -0.3651 1.1285
C -3.6121 -0.5624 2.9165
C -1.5139 -0.2911 -0.5606
P -1.5832 -2.1803 -0.6112
C -0.3890 -2.6097 -1.9478
C -3.1069 -2.4395 -1.6106
C -0.1706 0.2396 -1.0523
O 0.8290 -0.2849 -0.1553
C 2.0883 -0.3104 -0.6104
N 2.4530 0.1506 -1.7922
N 3.7894 -0.0892 -1.8214
C 4.2565 -0.6738 -0.7067
C 3.1703 -0.8481 0.1367
C 3.0391 -1.4313 1.4515
N 3.9451 -1.9274 2.2106
O 5.2110 -1.8524 1.6045
C -0.0821 1.7606 -1.1894
H -0.2030 6.1563 -0.5079
H 1.4697 2.3539 0.1626
H 0.2879 1.2357 1.7878
H -0.2156 2.8889 2.0808
H -2.2515 1.8010 2.1563
H -2.2575 2.2549 0.4753
H -1.2984 -0.4350 1.5640
H -2.8893 -1.3227 3.2055
H -4.6081 -0.8885 3.2061
H -3.3906 0.3757 3.4213
H -2.2601 0.0975 -1.2636
H 0.6378 -2.4299 -1.6352
H -0.4994 -3.6806 -2.1231
H -0.5799 -2.0914 -2.8891
H -3.1741 -3.4978 -1.8642
H -3.0861 -1.8612 -2.5364
H -3.9862 -2.1677 -1.0328
H 0.0217 -0.1806 -2.0390
H 4.3082 0.1844 -2.6333
H 5.2912 -0.9269 -0.5791
H 2.0453 -1.4712 1.8779
H 5.7740 -2.2491 2.2723
H -1.0675 2.1268 -1.4798
H 0.5993 2.0018 -2.0031